**Reaction thermochemistry (calculated, isolated molecules, 298.15 K, from a machine-learned potential, ±0.8 kcal/mol)**

reaction,heat of reaction (kcal/mol),Gibbs energy of reaction (kcal/mol)
CC(=O)OC(C)OC(F)(F)F + C[N+](=O)[O-] ⇌ CC(=O)OC(C[N+](=O)[O-])OC(F)(F)F + C,0.7,3.8
CC(=O)OC(Cl)(C[N+](=O)[O-])OC(F)(F)F + Cl ⇌ CC(=O)OC(C[N+](=O)[O-])OC(F)(F)F + ClCl,21.9,20.6
CC(=O)O + O=[N+]([O-])CC(O)OC(F)(F)F ⇌ CC(=O)OC(C[N+](=O)[O-])OC(F)(F)F + O,1.2,2.6
CC(=O)OC(OC(F)(F)F)C(Cl)[N+](=O)[O-] + Cl ⇌ CC(=O)OC(C[N+](=O)[O-])OC(F)(F)F + ClCl,22.5,21.8